## Calculated reaction thermochemistry (gas phase, 298.15 K, machine-learned potential, ±0.7 kcal/mol)

{"reaction": "CC(C)CC=CC(=O)CC(N)=O + hydrogen bromide (Br) → CC(C)CC(Br)CC(=O)CC(N)=O", "type": "addition of hydrogen bromide to the C=C bond", "delta_h_kcal_per_mol": -14.4, "gibbs_energy_of_reaction_kcal_per_mol": -3.1}
{"reaction": "CC(C)CC=CC(=O)CC(N)=O + hydrogen ([H][H]) → CC(C)CC=CC(O)CC(N)=O", "type": "hydrogenation of the C=O bond", "delta_h_kcal_per_mol": -12.9, "gibbs_energy_of_reaction_kcal_per_mol": -4.3}
{"reaction": "CC(C)CC=CC(=O)CC(N)=O + methane (C) → ethane (CC) + CCCC=CC(=O)CC(N)=O", "type": "exchange of groups with methane", "delta_h_kcal_per_mol": 4.5, "gibbs_energy_of_reaction_kcal_per_mol": 3.2}
{"reaction": "CC(C)CC=CC(=O)CC(N)=O + hydrogen chloride (Cl) → CC(C)CC(Cl)CC(=O)CC(N)=O", "type": "addition of hydrogen chloride to the C=C bond", "delta_h_kcal_per_mol": -13.2, "gibbs_energy_of_reaction_kcal_per_mol": -2.2}
{"reaction": "CC(C)CC=CC(=O)CC(N)=O + water (O) → CC(C)CC=CC(O)(O)CC(N)=O", "type": "hydration of the carbonyl group", "delta_h_kcal_per_mol": -4.3, "gibbs_energy_of_reaction_kcal_per_mol": 7.5}
{"reaction": "CC(C)CC=CC(=O)CC(N)=O + bromine (BrBr) → CC(C)CC(Br)C(Br)C(=O)CC(N)=O", "type": "addition of bromine to the C=C bond", "delta_h_kcal_per_mol": -24.6, "gibbs_energy_of_reaction_kcal_per_mol": -12.4}
{"reaction": "CC(C)CC=CC(=O)CC(N)=O + methanol (CO) → COC(O)(C=CCC(C)C)CC(N)=O", "type": "addition of methanol to the carbonyl group", "delta_h_kcal_per_mol": -8.0, "gibbs_energy_of_reaction_kcal_per_mol": 5.4}
{"reaction": "CC(C)CC=CC(=O)CC(N)=O + hydrogen ([H][H]) → CC(C)CCCC(=O)CC(N)=O", "type": "hydrogenation of the C=C bond", "delta_h_kcal_per_mol": -26.4, "gibbs_energy_of_reaction_kcal_per_mol": -17.4}
{"reaction": "N#CCNC(=O)NCC=O + hydrogen ([H][H]) → N#CCNC(=O)NCCO", "type": "hydrogenation of the C=O bond", "delta_h_kcal_per_mol": -18.1, "gibbs_energy_of_reaction_kcal_per_mol": -9.1}
{"reaction": "N#CCNC(=O)NCC=O + chlorine (ClCl) → N#CCNC(=O)NC(Cl)C=O + hydrogen chloride (Cl)", "type": "chlorination of a saturated carbon", "delta_h_kcal_per_mol": -27.5, "gibbs_energy_of_reaction_kcal_per_mol": -26.9}
{"reaction": "N#CCNC(=O)NCC=O + methanol (CO) → COC(O)CNC(=O)NCC#N", "type": "addition of methanol to the carbonyl group", "delta_h_kcal_per_mol": -14.3, "gibbs_energy_of_reaction_kcal_per_mol": -0.8}
{"reaction": "N#CCNC(=O)NCC=O + chlorine (ClCl) → N#CC(Cl)NC(=O)NCC=O + hydrogen chloride (Cl)", "type": "chlorination of a saturated carbon", "delta_h_kcal_per_mol": -26.1, "gibbs_energy_of_reaction_kcal_per_mol": -25.5}
{"reaction": "N#CCNC(=O)NCC=O + water (O) → N#CCNC(=O)NCC(O)O", "type": "hydration of the carbonyl group", "delta_h_kcal_per_mol": -9.6, "gibbs_energy_of_reaction_kcal_per_mol": 2.9}
{"reaction": "N#CCNC(=O)NCC=O + hydrogen peroxide (OO) → N#CCNC(=O)NCC(=O)O + water (O)", "type": "oxidation of the C(=O)-H group with hydrogen peroxide", "delta_h_kcal_per_mol": -87.7, "gibbs_energy_of_reaction_kcal_per_mol": -86.5}
{"reaction": "N#CCNC(=O)NCC=O + methane (C) → formaldehyde (C=O) + CCNC(=O)NCC#N", "type": "exchange of groups with methane", "delta_h_kcal_per_mol": 11.0, "gibbs_energy_of_reaction_kcal_per_mol": 9.5}
{"reaction": "N#CCNC(=O)NCC=O + methane (C) → acetonitrile (CC#N) + CNC(=O)NCC=O", "type": "exchange of groups with methane", "delta_h_kcal_per_mol": -0.6, "gibbs_energy_of_reaction_kcal_per_mol": -2.3}